# Enthalpies of isomers (calculated, gas phase, 298.15 K, ±0.3 kcal/mol)

## C13H13NO2

isomer,enthalpy above the lowest of these (kcal/mol)
C=C(CO/C=C\c1ccc(C#N)cc1)OC,0.0
C=C(CO/C=C/c1ccc(C#N)cc1)OC,0.6

## C5H9BO4

isomer,enthalpy above the lowest of these (kcal/mol)
CO/C=C\[C@H](C=O)B(O)O,0.0
CO/C=C/[C@H](C=O)B(O)O,0.2

## C17H29FN2O2S2

isomer,enthalpy above the lowest of these (kcal/mol)
C[C@H]1CS[C@H](S)[C@@](/C=C/[C@@]23CNCCCC[C@H]2CNO3)([C@H](O)F)C1,0.0
C[C@H]1CS[C@H](S)[C@@](/C=C/[C@]23CNCCCC[C@H]2CNO3)([C@H](O)F)C1,0.8
C[C@H]1CS[C@H](S)[C@](/C=C\[C@]23CNCCCC[C@@H]2CNO3)([C@H](O)F)C1,9.9